Conformers (calculated, gas phase, atoms numbered as in the SMILES, hydrogens last, ±0.004 eV):

C=CCC[C@H](C=C)[C@@H]1CO1

| conformer | shape | energy above the lowest (eV) |
| --- | --- | --- |
| 1 | C1-C2-C3-C4 118°; C2-C3-C4-C5 -179°; C3-C4-C5-C6 -63°; C4-C5-C6-C7 116°; C4-C5-C8-C9 149° | 0.000 |
| 2 | C1-C2-C3-C4 -110°; C2-C3-C4-C5 -60°; C3-C4-C5-C6 -59°; C4-C5-C6-C7 117°; C4-C5-C8-C9 146° | 0.010 |
| 3 | C1-C2-C3-C4 -2°; C2-C3-C4-C5 -178°; C3-C4-C5-C6 -64°; C4-C5-C6-C7 118°; C4-C5-C8-C9 148° | 0.010 |
| 4 | C1-C2-C3-C4 -127°; C2-C3-C4-C5 65°; C3-C4-C5-C6 -171°; C4-C5-C6-C7 -128°; C4-C5-C8-C9 -97° | 0.015 |
| 5 | C1-C2-C3-C4 118°; C2-C3-C4-C5 -180°; C3-C4-C5-C6 -63°; C4-C5-C6-C7 123°; C4-C5-C8-C9 -90° | 0.019 |

CCSSCc1ccc(C)cc1

| conformer | shape | energy above the lowest (eV) |
| --- | --- | --- |
| 1 | C1-C2-S3-S4 -62°; C2-S3-S4-C5 -89°; S3-S4-C5-C6 60°; S4-C5-C6-C7 -103° | 0.000 |
| 2 | C1-C2-S3-S4 61°; C2-S3-S4-C5 89°; S3-S4-C5-C6 -60°; S4-C5-C6-C7 104° | 0.002 |
| 3 | C1-C2-S3-S4 73°; C2-S3-S4-C5 -108°; S3-S4-C5-C6 68°; S4-C5-C6-C7 -103° | 0.068 |
| 4 | C1-C2-S3-S4 68°; C2-S3-S4-C5 86°; S3-S4-C5-C6 180°; S4-C5-C6-C7 -90° | 0.084 |
| 5 | C1-C2-S3-S4 67°; C2-S3-S4-C5 86°; S3-S4-C5-C6 65°; S4-C5-C6-C7 -101° | 0.087 |

CCNS(=O)(=O)c1c(C(=O)OC[N+](=O)[O-])n[nH]c1C

| conformer | shape | energy above the lowest (eV) |
| --- | --- | --- |
| 1 | C1-C2-N3-S4 -174°; C2-N3-S4-O5 51°; N3-S4-C7-C8 -59°; C7-C8-C9-O10 9°; C8-C9-O11-C12 -175°; hydrogen bond N3-H···O10 2.10 Å | 0.000 |
| 2 | C1-C2-N3-S4 -177°; C2-N3-S4-O5 52°; N3-S4-C7-C8 -54°; C7-C8-C9-O10 3°; C8-C9-O11-C12 -175°; hydrogen bond N3-H···O10 2.08 Å | 0.002 |
| 3 | C1-C2-N3-S4 -167°; C2-N3-S4-O5 -179°; N3-S4-C7-C8 -55°; C7-C8-C9-O10 163°; C8-C9-O11-C12 179°; hydrogen bond N3-H···O15 2.21 Å | 0.045 |
| 4 | C1-C2-N3-S4 -92°; C2-N3-S4-O5 49°; N3-S4-C7-C8 -78°; C7-C8-C9-O10 -145°; C8-C9-O11-C12 -172°; hydrogen bond N3-H···O14 2.07 Å | 0.144 |

CC(C)(C)n1cc2cccc(/C=C(/F)c3ncn[nH]3)c2n1

| conformer | shape | energy above the lowest (eV) |
| --- | --- | --- |
| 1 | C1-C2-N5-C6 -114°; C10-C11-C12-C13 -120°; C12-C13-C15-N16 140°; hydrogen bond N19-H···N21 1.87 Å | 0.000 |
| 2 | C1-C2-N5-C6 -1°; C10-C11-C12-C13 -4°; C12-C13-C15-N16 2° | 0.014 |
| 3 | C1-C2-N5-C6 4°; C10-C11-C12-C13 -135°; C12-C13-C15-N16 -157° | 0.026 |

CC(C)(C)n1cc2cccc(/C=C(\F)c3ncn[nH]3)c2n1

| conformer | shape | energy above the lowest (eV) |
| --- | --- | --- |
| 1 | C1-C2-N5-C6 1°; C10-C11-C12-C13 2°; C12-C13-C15-N16 0° | 0.000 |
| 2 | C1-C2-N5-C6 -170°; C10-C11-C12-C13 2°; C12-C13-C15-N16 1° | 0.056 |
| 3 | C1-C2-N5-C6 179°; C10-C11-C12-C13 0°; C12-C13-C15-N16 0° | 0.059 |
| 4 | C1-C2-N5-C6 -117°; C10-C11-C12-C13 -144°; C12-C13-C15-N16 3° | 0.108 |
| 5 | C1-C2-N5-C6 0°; C10-C11-C12-C13 1°; C12-C13-C15-N16 165° | 0.135 |

CO[C@H]1C[C@](F)([C@H](NC(C)=O)C(N)=O)CC[C@H](O)[C@@H](S)S1

| conformer | shape | energy above the lowest (eV) |
| --- | --- | --- |
| 1 | C1-O2-C3-C4 158°; C4-C5-C7-N8 -58°; C5-C7-N8-C9 104°; C7-N8-C9-C10 165°; C5-C7-C12-N13 -66° | 0.000 |
| 2 | C1-O2-C3-C4 162°; C4-C5-C7-N8 -43°; C5-C7-N8-C9 -77°; C7-N8-C9-C10 -155°; C5-C7-C12-N13 -48° | 0.097 |
| 3 | C1-O2-C3-C4 65°; C4-C5-C7-N8 169°; C5-C7-N8-C9 148°; C7-N8-C9-C10 -180°; C5-C7-C12-N13 -158°; hydrogen bond N13-H···O11 2.06 Å | 0.121 |
| 4 | C1-O2-C3-C4 162°; C4-C5-C7-N8 55°; C5-C7-N8-C9 147°; C7-N8-C9-C10 -173°; C5-C7-C12-N13 -163°; hydrogen bond N13-H···O11 1.98 Å | 0.156 |
| 5 | C1-O2-C3-C4 168°; C4-C5-C7-N8 52°; C5-C7-N8-C9 147°; C7-N8-C9-C10 -173°; C5-C7-C12-N13 -161°; hydrogen bond N13-H···O11 1.99 Å | 0.183 |